# Electron affinities of radicals, computed (gas phase, 298.15 K, ±0.5 kcal/mol)

| radical | anion | electron affinity (kcal/mol) |
| --- | --- | --- |
| [CH2]C(=O)C=CC=NC(=O)OC | [CH2-]C(=O)C=CC=NC(=O)OC | 61.2 |